## Electron affinities of radicals, computed (isolated molecules, 298.15 K, ±3 kJ/mol)

radical	anion	electron affinity (kJ/mol)
COC(Cc1ccc(F)cc1)=NC[CH]C(C)=O	COC(Cc1ccc(F)cc1)=NC[CH-]C(C)=O	219.2
[CH2]C(=O)CCN=C(Cc1ccc(F)cc1)OC	[CH2-]C(=O)CCN=C(Cc1ccc(F)cc1)OC	223.2
COC(Cc1ccc([NH])cc1)=NCC(C)=O	COC(Cc1ccc([NH-])cc1)=NCC(C)=O	189.7
COC(Cc1ccc(N)cc1)=N[CH]C(C)=O	COC(Cc1ccc(N)cc1)=N[CH-]C(C)=O	162.2
[CH2]C(=O)CN=C(Cc1ccc(N)cc1)OC	[CH2-]C(=O)CN=C(Cc1ccc(N)cc1)OC	204.7
COC(Cc1ccc([NH])cc1)=NCC1CCC1	COC(Cc1ccc([NH-])cc1)=NCC1CCC1	173.6
COC(Cc1ccc([NH])cc1)=NCNC(C)=O	COC(Cc1ccc([NH-])cc1)=NCNC(C)=O	204.6
COC(Cc1ccc(N)cc1)=NC[N]C(C)=O	COC(Cc1ccc(N)cc1)=NC[N-]C(C)=O	281.8
[CH2]C(=O)NCN=C(Cc1ccc(N)cc1)OC	[CH2-]C(=O)NCN=C(Cc1ccc(N)cc1)OC	176.2